Enthalpies of isomers (computed, isolated molecules, 298.15 K)

C4H9NOS (±0.17 kcal/mol)

isomer               enthalpy above the lowest of these (kcal/mol)
C/N=C(/C)[S@@](C)=O  0.8
C/N=C(\C)[S@@](C)=O  0.0

C6H9F3NO3P (±0.6 kcal/mol)

isomer                      enthalpy above the lowest of these (kcal/mol)
CP(C)/C=N/OC(=O)COC(F)(F)F  5.1
CP(C)CC(=O)O/N=C\OC(F)(F)F  0.0

C10H15F3N2OS2 (±0.3 kcal/mol)

isomer                                                      enthalpy above the lowest of these (kcal/mol)
CN(C(N)=O)[C@@H]1C[C@@H]2[C@@H](S)C[C@H](C(F)(F)F)[C@@]21S  0.1
CN(C(N)=O)[C@@H]1C[C@@H]2[C@H](S)C[C@H](C(F)(F)F)[C@@]21S   0.0
CN(C(N)=O)[C@@H]1C[C@@H]2[C@@H](S)C[C@H](C(F)(F)F)[C@]21S   20.1
CN(C(N)=O)[C@@H]1C[C@@H]2[C@@H](S)C[C@@H](C(F)(F)F)[C@]21S  19.4

C4H5NO (±0.16 kcal/mol)

isomer       enthalpy above the lowest of these (kcal/mol)
N=C/C=C/C=O  0.0
N=C/C=C\C=O  3.0